## Computed acidities (isolated molecules, 298.15 K, ±0.6 kcal/mol)

### CC(=O)Nc1cc(F)ccn1

ion formed: atom, deprotonation enthalpy (kcal/mol)
- CC(=O)[N-]c1cc(F)ccn1: N, 346.9
- [CH2-]C(=O)Nc1cc(F)ccn1: C, 361.5

### CSCNC(=O)c1cccc(OC(C)=O)c1

- CSC[N-]C(=O)c1cccc(OC(C)=O)c1: N, 344.1
- [CH2-]C(=O)Oc1cccc(C(=O)NCSC)c1: C, 354.5